Computed dissociation curves (gas phase, molecules kept rigid in the shapes that they have in contact, zero with the same shapes far apart, ±0.1 kcal/mol)

**C[P@@H]C#N and acetamide (CC(N)=O), P···O**

| distance (Å) | interaction energy (kcal/mol) |
| --- | --- |
| 3.13 | -4.4 |
| 3.33 | -6.9 |
| 3.53 | -7.5 |
| 3.73 | -7.2 |
| 3.93 | -6.4 |
| 4.23 | -5.2 |
| 4.53 | -4.1 |
| 5.03 | -2.8 |
| 5.53 | -2.0 |
| 6.53 | -1.1 |
| 7.53 | -0.6 |
| 9.53 | -0.3 |

**ammonium ([NH4+]) and acetaldehyde (CC=O), H···O**

| distance (Å) | interaction energy (kcal/mol) |
| --- | --- |
| 1.21 | -12.3 |
| 1.41 | -23.3 |
| 1.61 | -25.6 |
| 1.81 | -24.4 |
| 2.01 | -22.0 |
| 2.31 | -18.0 |
| 2.61 | -14.7 |
| 3.11 | -10.8 |
| 3.61 | -8.3 |
| 4.61 | -5.3 |
| 5.61 | -3.7 |
| 7.61 | -2.1 |

**C=C(O)CO and thiophene (c1ccsc1), C···S**

| distance (Å) | interaction energy (kcal/mol) |
| --- | --- |
| 3.30 | -3.2 |
| 3.50 | -5.6 |
| 3.70 | -6.2 |
| 3.90 | -5.9 |
| 4.10 | -5.2 |
| 4.40 | -4.1 |
| 4.70 | -3.1 |
| 5.20 | -2.0 |
| 5.70 | -1.2 |
| 6.70 | -0.5 |
| 7.70 | -0.3 |
| 9.70 | -0.1 |

**fluoromethane (CF) and cyclopentadiene (C1=CCC=C1), C···C**

| distance (Å) | interaction energy (kcal/mol) |
| --- | --- |
| 3.19 | -1.1 |
| 3.39 | -2.5 |
| 3.59 | -2.8 |
| 3.79 | -2.6 |
| 3.99 | -2.3 |
| 4.29 | -1.7 |
| 4.59 | -1.3 |
| 5.09 | -0.8 |
| 5.59 | -0.5 |
| 6.59 | -0.2 |
| 7.59 | -0.1 |
| 9.59 | 0.0 |

**CC(=N)OCBr and methanethiol (CS), Br···S**

| distance (Å) | interaction energy (kcal/mol) |
| --- | --- |
| 3.75 | -3.4 |
| 3.95 | -4.3 |
| 4.15 | -4.5 |
| 4.35 | -4.4 |
| 4.55 | -4.1 |
| 4.85 | -3.4 |
| 5.15 | -2.8 |
| 5.65 | -1.9 |
| 6.15 | -1.3 |
| 7.15 | -0.5 |
| 8.15 | -0.2 |
| 10.15 | 0.0 |

**O/N=C(/O)C[SiH3] and trimethylamine (CN(C)C), H···N**

| distance (Å) | interaction energy (kcal/mol) |
| --- | --- |
| 1.30 | -3.6 |
| 1.50 | -12.3 |
| 1.70 | -14.1 |
| 1.90 | -13.2 |
| 2.10 | -11.2 |
| 2.40 | -8.2 |
| 2.70 | -5.7 |
| 3.20 | -3.1 |
| 3.70 | -1.7 |
| 4.70 | -0.6 |
| 5.70 | -0.2 |
| 7.70 | -0.1 |